## Calculated bond dissociation enthalpies (gas phase, 298.15 K, from a machine-learned potential, ±2 kJ/mol)

### C=CCC(CS(C)(=O)=O)(OC)OC

{"bond": "C-C", "radicals_formed": "[CH]=C + [CH2]C(CS(C)(=O)=O)(OC)OC", "bond_dissociation_enthalpy_kj_per_mol": 428.4}
{"bond": "C-C", "radicals_formed": "[CH2]C=C + CO[C](CS(C)(=O)=O)OC", "bond_dissociation_enthalpy_kj_per_mol": 296.1}
{"bond": "C-C", "radicals_formed": "C=CC[C](OC)OC + [CH2]S(C)(=O)=O", "bond_dissociation_enthalpy_kj_per_mol": 375.5}
{"bond": "C-S", "radicals_formed": "[CH2]C(CC=C)(OC)OC + C[S](=O)=O", "bond_dissociation_enthalpy_kj_per_mol": 302.5}
{"bond": "C-S", "radicals_formed": "C=CCC(C[S](=O)=O)(OC)OC + [CH3]", "bond_dissociation_enthalpy_kj_per_mol": 301.4}
{"bond": "C-O", "radicals_formed": "C=CC[C](CS(C)(=O)=O)OC + C[O]", "bond_dissociation_enthalpy_kj_per_mol": 361.2}
{"bond": "C-O", "radicals_formed": "C=CCC([O])(CS(C)(=O)=O)OC + [CH3]", "bond_dissociation_enthalpy_kj_per_mol": 348.2}
{"bond": "C-H", "radicals_formed": "[CH]=CCC(CS(C)(=O)=O)(OC)OC + [H]", "bond_dissociation_enthalpy_kj_per_mol": 467.0}
{"bond": "C-H", "radicals_formed": "C=[C]CC(CS(C)(=O)=O)(OC)OC + [H]", "bond_dissociation_enthalpy_kj_per_mol": 454.0}
{"bond": "C-H", "radicals_formed": "C=C[CH]C(CS(C)(=O)=O)(OC)OC + [H]", "bond_dissociation_enthalpy_kj_per_mol": 372.0}
{"bond": "C-H", "radicals_formed": "C=CCC([CH]S(C)(=O)=O)(OC)OC + [H]", "bond_dissociation_enthalpy_kj_per_mol": 424.6}
{"bond": "C-H", "radicals_formed": "[CH2]S(=O)(=O)CC(CC=C)(OC)OC + [H]", "bond_dissociation_enthalpy_kj_per_mol": 436.9}
{"bond": "C-H", "radicals_formed": "[CH2]OC(CC=C)(CS(C)(=O)=O)OC + [H]", "bond_dissociation_enthalpy_kj_per_mol": 403.8}

### Cc1coc(N)n1

{"bond": "C-C", "radicals_formed": "[CH3] + Nc1n[c]co1", "bond_dissociation_enthalpy_kj_per_mol": 466.7}
{"bond": "C-N", "radicals_formed": "Cc1co[c]n1 + [NH2]", "bond_dissociation_enthalpy_kj_per_mol": 480.3}
{"bond": "C-H", "radicals_formed": "[CH2]c1coc(N)n1 + [H]", "bond_dissociation_enthalpy_kj_per_mol": 376.3}
{"bond": "C-H", "radicals_formed": "Cc1[c]oc(N)n1 + [H]", "bond_dissociation_enthalpy_kj_per_mol": 509.8}
{"bond": "N-H", "radicals_formed": "Cc1coc([NH])n1 + [H]", "bond_dissociation_enthalpy_kj_per_mol": 367.2}

### N=C(Cc1ccco1)OCF

{"bond": "C-C", "radicals_formed": "N=[C]OCF + [CH2]c1ccco1", "bond_dissociation_enthalpy_kj_per_mol": 333.7}
{"bond": "C-C", "radicals_formed": "[CH2]C(=N)OCF + [c]1ccco1", "bond_dissociation_enthalpy_kj_per_mol": 444.1}
{"bond": "C-O", "radicals_formed": "N=[C]Cc1ccco1 + [O]CF", "bond_dissociation_enthalpy_kj_per_mol": 394.0}
{"bond": "C-O", "radicals_formed": "N=C([O])Cc1ccco1 + [CH2]F", "bond_dissociation_enthalpy_kj_per_mol": 360.4}
{"bond": "C-F", "radicals_formed": "[CH2]OC(=N)Cc1ccco1 + [F]", "bond_dissociation_enthalpy_kj_per_mol": 479.3}
{"bond": "N-H", "radicals_formed": "[N]=C(Cc1ccco1)OCF + [H]", "bond_dissociation_enthalpy_kj_per_mol": 419.3}
{"bond": "C-H", "radicals_formed": "N=C([CH]c1ccco1)OCF + [H]", "bond_dissociation_enthalpy_kj_per_mol": 337.3}
{"bond": "C-H", "radicals_formed": "N=C(Cc1[c]cco1)OCF + [H]", "bond_dissociation_enthalpy_kj_per_mol": 502.6}
{"bond": "C-H", "radicals_formed": "N=C(Cc1c[c]co1)OCF + [H]", "bond_dissociation_enthalpy_kj_per_mol": 502.8}
{"bond": "C-H", "radicals_formed": "N=C(Cc1cc[c]o1)OCF + [H]", "bond_dissociation_enthalpy_kj_per_mol": 502.4}
{"bond": "C-H", "radicals_formed": "N=C(Cc1ccco1)O[CH]F + [H]", "bond_dissociation_enthalpy_kj_per_mol": 419.6}